Vibrations, calculated (isolated molecules, harmonic):

N[C@@H](Br)C(=O)NCC(F)F, C4H7BrF2N2O:

Harmonic vibrations (cm^-1): 29, 36, 68, 75, 149, 230, 245, 272, 327, 360, 434, 463, 509, 515, 537, 597, 696, 742, 772, 863, 952, 1092, 1104, 1124, 1142, 1156, 1202, 1254, 1296, 1309, 1354, 1403, 1444, 1454, 1471, 1568, 1635, 1768, 3092, 3118, 3151, 3160, 3538, 3626, 3656
Zero-point energy: 329 kJ/mol
Entropy at 298.15 K (vibrations below 60 cm^-1 counted as 60): 444.8 J/(mol K)
Rotational constants (GHz): 1.487, 0.497, 0.405

N[C@@H](Br)C(=O)NCCO, C4H9BrN2O2:

Harmonic vibrations (cm^-1): 21, 42, 75, 125, 167, 196, 236, 245, 303, 360, 419, 449, 521, 539, 584, 694, 738, 771, 847, 921, 964, 1086, 1099, 1107, 1113, 1197, 1234, 1260, 1281, 1308, 1329, 1398, 1447, 1451, 1480, 1520, 1568, 1632, 1766, 3024, 3070, 3086, 3148, 3155, 3536, 3608, 3658, 3870
Zero-point energy: 381 kJ/mol
Entropy at 298.15 K (vibrations below 60 cm^-1 counted as 60): 435.9 J/(mol K)
Rotational constants (GHz): 1.501, 0.751, 0.550

N[C@@H](Br)C(=O)NCCc1ccccc1, C10H13BrN2O:

Harmonic vibrations (cm^-1): 18, 30, 49, 52, 80, 109, 167, 230, 240, 265, 334, 366, 384, 413, 441, 479, 499, 521, 533, 582, 629, 690, 715, 742, 766, 774, 781, 860, 865, 918, 936, 991, 997, 1008, 1019, 1045, 1051, 1098, 1106, 1114, 1173, 1196, 1201, 1212, 1232, 1248, 1289, 1309, 1332, 1362, 1373, 1399, 1449, 1486, 1488, 1492, 1534, 1573, 1631, 1632, 1654, 1763, 3048, 3061, 3102, 3137, 3150, 3166, 3177, 3186, 3196, 3207, 3533, 3613, 3654
Zero-point energy: 581 kJ/mol
Entropy at 298.15 K (vibrations below 60 cm^-1 counted as 60): 502.5 J/(mol K)
Rotational constants (GHz): 0.851, 0.303, 0.243